Calculated electron affinities of radicals (isolated molecules, 298.15 K, from a machine-learned potential, ±2 kJ/mol):

radical: anion, electron affinity (kJ/mol)
[CH2]C(=O)C=Cc1ccc(C)cc1: [CH2-]C(=O)C=Cc1ccc(C)cc1, 204.0
C=CCN(C)C(=O)[CH]C(=O)O: C=CCN(C)C(=O)[CH-]C(=O)O, 279.9
[O]c1ccc2ccccc2c1C(F)(F)F: [O-]c1ccc2ccccc2c1C(F)(F)F, 288.5
C=CCN(C)C(=O)CC([O])=O: C=CCN(C)C(=O)CC(=O)[O-], 369.7